## Isomers, computed (isolated molecules, 298.15 K, from a machine-learned potential, ±1 kJ/mol)

### C6H6F3NO4

isomer                       enthalpy above the lowest of these (kJ/mol)
COC(=O)CC(=O)/N=C\OC(F)(F)F  9
COC(=O)CC(=O)/N=C/OC(F)(F)F  0

### C4H9NO3S

isomer                   enthalpy above the lowest of these (kJ/mol)
C[S@@](=O)[C@H](CCO)N=O  317
CS(=O)(=O)/C=C/OCN       116
CCNS(=O)(=O)CC=O         62
COCN[C@@H](S)C(=O)O      34
N[C@@H](CO)C(=O)OCS      3
CSCOC(=O)[C@@H](N)O      0

### C13H17NS

isomer                             enthalpy above the lowest of these (kJ/mol)
c1ccc2c(c1)CCN[C@@H]1CCCS[C@@H]21  4
c1ccc2c(c1)CCN[C@@H]1CCCS[C@H]21   0